# Computed bond lengths and angles (gas phase, atoms numbered as in the SMILES, hydrogens last)

## C=C/C=C(\CC#N)C(=O)c1cccs1

bond: length (Å)
C1=C2: 1.340
C2-C3: 1.450
C3=C4: 1.347
C4-C5: 1.513
C5-C6: 1.464
C6#N7: 1.156
C4-C8: 1.488
C8=O9: 1.222
C8-C10: 1.471
C10:C11: 1.377
C11:C12: 1.414
C12:C13: 1.370
C13:S14: 1.704
S14:C10: 1.719
C1-H15: 1.079
C1-H16: 1.082
C2-H17: 1.082
C3-H18: 1.083
C5-H19: 1.088
C5-H20: 1.090
C11-H21: 1.079
C12-H22: 1.078
C13-H23: 1.077

angle: value (degrees)
C1-C2-C3: 121.9
C2-C3-C4: 125.2
C3-C4-C5: 122.9
C3-C4-C8: 121.7
C5-C4-C8: 115.1
C4-C5-C6: 111.8
C5-C6-N7: 178.6
C4-C8-O9: 119.9
C4-C8-C10: 119.6
O9-C8-C10: 120.5
C8-C10-C11: 130.2
C8-C10-S14: 118.3
C11-C10-S14: 111.3
C10-C11-C12: 112.5

## C=C/C=C(/CC#N)C(=O)c1ccncc1

bond: length (Å)
C1=C2: 1.339
C2-C3: 1.453
C3=C4: 1.346
C4-C5: 1.513
C5-C6: 1.459
C6#N7: 1.156
C4-C8: 1.493
C8=O9: 1.217
C8-C10: 1.495
C10:C11: 1.391
C11:C12: 1.391
C12:N13: 1.334
N13:C14: 1.337
C14:C15: 1.388
C15:C10: 1.392
C1-H16: 1.082
C1-H17: 1.080
C2-H18: 1.081
C3-H19: 1.086
C5-H20: 1.091
C5-H21: 1.090
C11-H22: 1.080
C12-H23: 1.082
C14-H24: 1.082
C15-H25: 1.080

angle: value (degrees)
C1-C2-C3: 121.4
C2-C3-C4: 127.5
C3-C4-C5: 122.8
C3-C4-C8: 124.9
C5-C4-C8: 111.9
C4-C5-C6: 113.4
C5-C6-N7: 178.5
C4-C8-O9: 119.4
C4-C8-C10: 120.7
O9-C8-C10: 119.8
C8-C10-C11: 122.5
C8-C10-C15: 119.0
C11-C10-C15: 118.4
C10-C11-C12: 118.5

## C=C/C=C(\CC#N)C(=O)c1ccncc1

bond: length (Å)
C1=C2: 1.340
C2-C3: 1.449
C3=C4: 1.348
C4-C5: 1.513
C5-C6: 1.464
C6#N7: 1.156
C4-C8: 1.485
C8=O9: 1.218
C8-C10: 1.497
C10:C11: 1.392
C11:C12: 1.388
C12:N13: 1.337
N13:C14: 1.334
C14:C15: 1.391
C15:C10: 1.392
C1-H16: 1.079
C1-H17: 1.082
C2-H18: 1.082
C3-H19: 1.083
C5-H20: 1.089
C5-H21: 1.090
C11-H22: 1.080
C12-H23: 1.082
C14-H24: 1.082
C15-H25: 1.081

angle: value (degrees)
C1-C2-C3: 121.8
C2-C3-C4: 125.3
C3-C4-C5: 123.0
C3-C4-C8: 121.3
C5-C4-C8: 115.5
C4-C5-C6: 111.7
C5-C6-N7: 178.5
C4-C8-O9: 120.5
C4-C8-C10: 120.0
O9-C8-C10: 119.5
C8-C10-C11: 119.0
C8-C10-C15: 122.7
C11-C10-C15: 118.3
C10-C11-C12: 118.6

## C=C/C=C(/CC#N)C(N)=O

bond: length (Å)
C1=C2: 1.339
C2-C3: 1.455
C3=C4: 1.345
C4-C5: 1.511
C5-C6: 1.459
C6#N7: 1.156
C4-C8: 1.497
C8-N9: 1.360
C8=O10: 1.218
C1-H11: 1.082
C1-H12: 1.080
C2-H13: 1.081
C3-H14: 1.085
C5-H15: 1.090
C5-H16: 1.091
N9-H17: 1.002
N9-H18: 1.005

angle: value (degrees)
C1-C2-C3: 121.5
C2-C3-C4: 127.8
C3-C4-C5: 123.0
C3-C4-C8: 125.7
C5-C4-C8: 111.2
C4-C5-C6: 113.4
C5-C6-N7: 178.6
C4-C8-N9: 116.9
C4-C8-O10: 120.6
N9-C8-O10: 122.5

## C=C/C=C(/CC(=O)O)C(=O)C(C)=O

bond: length (Å)
C1=C2: 1.340
C2-C3: 1.451
C3=C4: 1.349
C4-C5: 1.504
C5-C6: 1.503
C6=O7: 1.206
C6-O8: 1.342
C4-C9: 1.489
C9=O10: 1.214
C9-C11: 1.535
C11-C12: 1.495
C11=O13: 1.212
C1-H14: 1.082
C1-H15: 1.079
C2-H16: 1.079
C3-H17: 1.087
C5-H18: 1.088
C5-H19: 1.092
O8-H20: 0.966
C12-H21: 1.088
C12-H22: 1.085
C12-H23: 1.090

angle: value (degrees)
C1-C2-C3: 120.9
C2-C3-C4: 128.4
C3-C4-C5: 119.4
C3-C4-C9: 121.8
C5-C4-C9: 118.8
C4-C5-C6: 112.8
C5-C6-O7: 125.3
C5-C6-O8: 111.9
O7-C6-O8: 122.8
C4-C9-O10: 123.9
C4-C9-C11: 118.2
O10-C9-C11: 117.8
C9-C11-C12: 116.1
C9-C11-O13: 119.3

## C=C/C=C(\CC(=O)O)C(=O)C(C)=O

bond: length (Å)
C1=C2: 1.340
C2-C3: 1.448
C3=C4: 1.347
C4-C5: 1.500
C5-C6: 1.504
C6=O7: 1.206
C6-O8: 1.342
C4-C9: 1.493
C9=O10: 1.214
C9-C11: 1.532
C11-C12: 1.494
C11=O13: 1.213
C1-H14: 1.080
C1-H15: 1.082
C2-H16: 1.082
C3-H17: 1.084
C5-H18: 1.091
C5-H19: 1.087
O8-H20: 0.966
C12-H21: 1.085
C12-H22: 1.088
C12-H23: 1.090

angle: value (degrees)
C1-C2-C3: 121.9
C2-C3-C4: 127.2
C3-C4-C5: 124.1
C3-C4-C9: 116.3
C5-C4-C9: 119.6
C4-C5-C6: 112.2
C5-C6-O7: 125.5
C5-C6-O8: 111.8
O7-C6-O8: 122.8
C4-C9-O10: 123.0
C4-C9-C11: 119.0
O10-C9-C11: 117.9
C9-C11-C12: 116.5
C9-C11-O13: 119.0